Isomers (calculated, isolated molecules, 298.15 K):

C8H14N2 (±0.009 eV):

| isomer | ΔH relative to the lowest isomer listed (eV) |
| --- | --- |
| CC(C)C/C=C/CC=[N+]=[N-] | 0.000 |
| CC(C)C/C=C\CC=[N+]=[N-] | 0.040 |

C3H8NO4P (±0.018 eV):

| isomer | ΔH relative to the lowest isomer listed (eV) |
| --- | --- |
| NC(=O)CCP(=O)(O)O | 0.000 |
| NC/C=C\OP(=O)(O)O | 0.795 |

C20H32O (±0.04 eV):

| isomer | ΔH relative to the lowest isomer listed (eV) |
| --- | --- |
| CC(C)[C@@H](O)C[C@H]1CC[C@@H](C)[C@@H](CCc2ccccc2)C1 | 0.000 |
| C=C[C@@]12CC[C@]1(CO)C[C@@H](/C=C/C1CCCCCCC1)C2 | 2.472 |

C17H27N5OS (±0.015 eV):

| isomer | ΔH relative to the lowest isomer listed (eV) |
| --- | --- |
| CCc1cn[nH]c1/C=C\[C@@H]1C[C@@H]2SCC[C@H](/C=N/O)[C@@]2(CN)CN1 | 0.000 |
| CCc1cn[nH]c1/C=C/[C@@H]1C[C@H]2SCC[C@H](/C=N/O)[C@@]2(CN)CN1 | 0.155 |
| CCc1cn[nH]c1/C=C/[C@@H]1C[C@@H]2SCC[C@@H](/C=N/O)[C@@]2(CN)CN1 | 0.161 |
| CCc1cn[nH]c1/C=C/[C@@H]1C[C@@H]2SCC[C@@H](/C=N\O)[C@]2(CN)CN1 | 0.312 |